A distorted molecule, calculated positions (Å) and forces (eV/Å, ±0.009). Atoms in the order of the SMILES, hydrogens last

N[C@@H](Br)C(=O)NCO:

Energy above the relaxed shape: 5.266 eV

Positions:
N1 0.892 0.515 -2.503
C2 -0.070 -0.159 -1.494
Br3 -0.396 -2.281 -1.970
C4 0.192 0.026 -0.204
O5 1.489 0.130 0.020
N6 -0.756 -0.234 0.662
C7 -0.700 -0.147 2.140
O8 0.019 1.216 2.604
H9 1.635 0.231 -2.116
H10 0.599 0.343 -3.508
H11 -1.103 0.181 -1.771
H12 -1.777 -0.161 0.399
H13 -1.579 -0.263 2.817
H14 0.340 -0.736 2.431
H15 1.117 1.270 2.004

Forces:
N1 -10.449 0.849 -1.268
C2 -3.248 0.919 -11.062
Br3 0.383 1.411 0.558
C4 7.933 -0.667 5.370
O5 -4.141 0.321 1.003
N6 -4.954 0.815 3.478
C7 7.700 1.152 0.717
O8 2.450 -0.901 -3.174
H9 8.327 -2.467 2.184
H10 1.091 -0.195 2.163
H11 0.851 -0.543 0.121
H12 1.979 -0.178 -0.526
H13 0.609 0.007 -1.416
H14 -3.466 0.230 -0.495
H15 -5.062 -0.751 2.346